Calculated reaction enthalpies from bond strengths (gas phase, 298.15 K, bond dissociation enthalpies in kJ/mol, ±2 kJ/mol)

N#CC(O)(Cl)CCO + chloromethane, CCl → methane, C + N#CC(O)(Cl)C(Cl)CO: ΔH -11 kJ/mol
  broken: H-C in N#CC(O)(Cl)CCO 425, C-Cl in chloromethane, CCl 350
  formed: H-C in methane, C 438, C-Cl in N#CC(O)(Cl)C(Cl)CO 348

N#CC(O)(F)CN + hydrogen chloride, Cl → NCl + CC(O)(F)C#N: ΔH 118 kJ/mol
  broken: N-C in N#CC(O)(F)CN 384, Cl-H in hydrogen chloride, Cl 431
  formed: N-Cl in NCl 256, C-H in CC(O)(F)C#N 441

N#CC(O)CC(F)(F)F + water, O → OC(F)(F)F + CC(O)C#N: ΔH -3 kJ/mol
  broken: C-C in N#CC(O)CC(F)(F)F 415, O-H in water, O 496
  formed: C-O in OC(F)(F)F 480, C-H in CC(O)C#N 434